Calculated forces (±0.009 eV/Å), one bond to hydrogen stretched or pressed. Atoms in the order of the SMILES, hydrogens last

molecule	bond	relaxed length (Å)	length (Å)	force on H, away from its neighbour (eV/Å)	energy above the relaxed shape (eV)
NC(=O)[C@H]1C[C@H]1/C=C/c1ccncc1	C5–H19	1.080	1.404	-4.796	1.047
C[S@](=O)C[C@H](CC=O)[Si](C)(C)C	C10–H22	1.090	1.417	-4.553	1.005
C[Si](C)(C)[C@H]1CN1C=O	C1–H11	1.089	1.002	3.750	0.150
CP(C)C(=O)CCC(=O)C1CC1	C12–H26	1.079	1.402	-4.760	1.041